Conformers (calculated, isolated molecules, atoms numbered as in the SMILES, hydrogens last, from a machine-learned potential, ±0.4 kJ/mol)

CS[C@@H]1CC[C@@H](/C(Br)=N\O)CC1

conformer	shape	ΔE (kJ/mol)
1	C1-S2-C3-C4 -167°; C5-C6-C7-Br8 59°; C7-N9-O10-H22 -180°; S2 on C3 equatorial; C7 on C6 equatorial	0.0
2	C1-S2-C3-C4 64°; C5-C6-C7-Br8 62°; C7-N9-O10-H22 -180°; S2 on C3 equatorial; C7 on C6 equatorial	2.2
3	C1-S2-C3-C4 -168°; C5-C6-C7-Br8 -116°; C7-N9-O10-H22 180°; S2 on C3 equatorial; C7 on C6 equatorial	8.6
4	C1-S2-C3-C4 63°; C5-C6-C7-Br8 -117°; C7-N9-O10-H22 180°; S2 on C3 equatorial; C7 on C6 equatorial	10.9
5	C1-S2-C3-C4 -165°; C5-C6-C7-Br8 78°; C7-N9-O10-H22 -178°	22.3

O=CC[C@H](C=O)C(=O)O

conformer	shape	ΔE (kJ/mol)
1	O1-C2-C3-C4 9°; C2-C3-C4-C5 -164°; C3-C4-C5-O6 8°; C3-C4-C7-O8 10°; C4-C7-O9-H15 -179°	0.0
2	O1-C2-C3-C4 -5°; C2-C3-C4-C5 63°; C3-C4-C5-O6 39°; C3-C4-C7-O8 -18°; C4-C7-O9-H15 179°	0.2
3	O1-C2-C3-C4 0°; C2-C3-C4-C5 65°; C3-C4-C5-O6 31°; C3-C4-C7-O8 158°; C4-C7-O9-H15 -180°	0.7
4	O1-C2-C3-C4 -11°; C2-C3-C4-C5 -73°; C3-C4-C5-O6 -5°; C3-C4-C7-O8 -3°; C4-C7-O9-H15 -180°	0.7
5	O1-C2-C3-C4 -13°; C2-C3-C4-C5 59°; C3-C4-C5-O6 -161°; C3-C4-C7-O8 -22°; C4-C7-O9-H15 -12°; hydrogen bond O9-H···O6 1.77 Å	2.9

N#CCC(=O)/C=C/Cc1ccccc1

conformer	shape	ΔE (kJ/mol)
1	C2-C3-C4-O5 -138°; C3-C4-C6-C7 -178°; C6-C7-C8-C9 3°; C7-C8-C9-C10 -83°	0.0
2	C2-C3-C4-O5 -120°; C3-C4-C6-C7 4°; C6-C7-C8-C9 1°; C7-C8-C9-C10 -88°	0.7
3	C2-C3-C4-O5 -143°; C3-C4-C6-C7 -179°; C6-C7-C8-C9 -118°; C7-C8-C9-C10 -109°	2.4
4	C2-C3-C4-O5 -144°; C3-C4-C6-C7 -179°; C6-C7-C8-C9 -116°; C7-C8-C9-C10 80°	2.6
5	C2-C3-C4-O5 0°; C3-C4-C6-C7 179°; C6-C7-C8-C9 -1°; C7-C8-C9-C10 92°	3.1

N#CCC(=O)/C=C\Cc1ccccc1

conformer	shape	ΔE (kJ/mol)
1	C2-C3-C4-O5 -142°; C3-C4-C6-C7 -166°; C6-C7-C8-C9 -107°; C7-C8-C9-C10 -90°	0.0
2	C2-C3-C4-O5 135°; C3-C4-C6-C7 -164°; C6-C7-C8-C9 -105°; C7-C8-C9-C10 82°	0.5
3	C2-C3-C4-O5 139°; C3-C4-C6-C7 170°; C6-C7-C8-C9 -134°; C7-C8-C9-C10 69°	2.1
4	C2-C3-C4-O5 -143°; C3-C4-C6-C7 -175°; C6-C7-C8-C9 165°; C7-C8-C9-C10 -76°	2.6